# Reaction energies, computed (gas phase, 298.15 K, ±0.8 kcal/mol)

reaction: heat of reaction (kcal/mol)
COc1ccc(-c2cccc(CN(C)C)c2)cc1 + ClCl -> COc1ccc(-c2cccc(C(Cl)N(C)C)c2)cc1 + Cl: -34.0
COc1ccc(-c2cccc(CN(C)C)c2)cc1 + C -> CN(C)C + COc1ccc(-c2cccc(C)c2)cc1: 4.3
COc1ccc(-c2cccc(CN(C)C)c2)cc1 + ClCl -> COc1ccc(-c2cccc(CN(C)C)c2)c(Cl)c1 + Cl: -28.1
COc1ccc(-c2cccc(CN(C)C)c2)cc1 + O[N+](=O)[O-] -> COc1ccc(-c2cccc(CN(C)C)c2)c([N+](=O)[O-])c1 + O: -26.5
COc1ccc(-c2cccc(CN(C)C)c2)cc1 + ClCl -> COc1ccc(-c2cc(CN(C)C)ccc2Cl)cc1 + Cl: -27.9
COc1ccc(-c2cccc(CN(C)C)c2)cc1 + ClCl -> COc1ccc(-c2cccc(CN(C)CCl)c2)cc1 + Cl: -34.5
COc1ccc(-c2cccc(CN(C)C)c2)cc1 + O[N+](=O)[O-] -> COc1ccc(-c2cccc(CN(C)C)c2[N+](=O)[O-])cc1 + O: -26.8
CS(=O)(=O)CCCCS + ClCl -> O=S(=O)(CCl)CCCCS + Cl: -23.2
CS(=O)(=O)CCCCS + ClCl -> CS(=O)(=O)C(Cl)CCCS + Cl: -26.7
CS(=O)(=O)CCCCS + C -> CCCS + CCS(C)(=O)=O: 2.3
CS(=O)(=O)CCCCS + C -> CCCCS(C)(=O)=O + CS: 3.3
FC(F)(F)c1ccc(C2CS2)cc1 + C -> Cc1ccc(C2CS2)cc1 + FC(F)F: 5.2
FC(F)(F)c1ccc(C2CS2)cc1 + ClCl -> FC(F)(F)c1ccc(C2CS2)c(Cl)c1 + Cl: -29.6
FC(F)(F)c1ccc(C2CS2)cc1 + O[N+](=O)[O-] -> O=[N+]([O-])c1cc(C(F)(F)F)ccc1C1CS1 + O: -26.8
FC(F)(F)c1ccc(C2CS2)cc1 + ClCl -> FC(F)(F)c1ccc(C2CS2)cc1Cl + Cl: -26.0
FC(F)(F)c1ccc(C2CS2)cc1 + O[N+](=O)[O-] -> O=[N+]([O-])c1cc(C2CS2)ccc1C(F)(F)F + O: -21.9
FC(F)(F)c1ccc(C2CS2)cc1 + ClCl -> FC(F)(F)c1ccc(C2(Cl)CS2)cc1 + Cl: -27.1
FC(F)(F)c1ccc(C2CS2)cc1 + ClCl -> FC(F)(F)c1ccc(C2SC2Cl)cc1 + Cl: -28.6
FC(F)(F)c1ccc(C2CS2)cc1 + OO -> O=S1CC1c1ccc(C(F)(F)F)cc1 + O: -51.2